**Heats of reaction (computed, isolated molecules, 298.15 K, machine-learned potential, ±0.6 kcal/mol)**

reaction	heat of reaction (kcal/mol)	ΔG (kcal/mol)
OC1CCC(Cl)C(c2ccccc2)O1 + Cl = OC1CCCC(c2ccccc2)O1 + ClCl	30.2	29.3
O=C1CCCCO1 + [H][H] = OC1CCCCO1	-8.6	0.8
O=CC1CCCC(Br)O1 + [H][H] = OCC1CCCC(Br)O1	-20.5	-11.4
OCC1OC(C(F)(F)F)CCC1Cl + Cl = OCC1CCCC(C(F)(F)F)O1 + ClCl	30.1	29.5
C=C1CCCC(CO)O1 + O = OCC1CCCC(CO)O1	-8.0	3.4
OCC1CCCC(Cc2cccc(Cl)c2)O1 + Cl = OCC1CCCC(Cc2ccccc2)O1 + ClCl	29.2	28.5
O=CC1CCCC(Cl)O1 + [H][H] = OCC1CCCC(Cl)O1	-20.5	-11.4
OCC1OC(c2ccccc2)CCC1Cl + Cl = OCC1CCCC(c2ccccc2)O1 + ClCl	27.1	26.2
SC1CCC=CO1 + Br = SC1CCCC(Br)O1	-16.2	-5.3
SC1OC(Cc2ccccc2)CCC1Cl + Cl = SC1CCCC(Cc2ccccc2)O1 + ClCl	29.6	28.7
OC1CCCC(S)O1 + Cl = SC1CCCC(Cl)O1 + O	-0.6	-1.2
SC1CCCC(S)(Cl)O1 + Cl = SC1CCCC(S)O1 + ClCl	30.5	29.8